**Reaction energies (calculated, isolated molecules, 298.15 K, from a machine-learned potential, ±3 kJ/mol)**

reaction	type	reaction enthalpy (kJ/mol)	ΔG (kJ/mol)
CC(=O)OC(CN(C)C)C(F)F + methane, C -> CC(=O)OC(C)CN(C)C + FCF	exchange of groups with methane	21.0	15.7
CC(=O)OC(CN(C)C)C(F)F + methane, C -> CC(=O)OC(C)C(F)F + trimethylamine, CN(C)C	exchange of groups with methane	10.3	4.4
CC(=O)OC(CN(C)C)c1ccc(C#N)cc1 + chlorine, ClCl -> CC(=O)OC(CN(C)CCl)c1ccc(C#N)cc1 + hydrogen chloride, Cl	chlorination of a saturated carbon	-144.4	-141.3
CC(=O)OC(CN(C)C)c1ccc(C#N)cc1 + chlorine, ClCl -> CC(=O)OC(CN(C)C)c1ccc(C#N)cc1Cl + hydrogen chloride, Cl	chlorination of the aromatic ring	-118.8	-115.4
CC(=O)OC(CO)OC(F)(F)F -> CC(=O)OC(C=O)OC(F)(F)F + hydrogen, [H][H]	loss of hydrogen from the alcohol	101.7	63.8
CC(=O)OC(CO)OC(F)(F)F + water, O -> acetic acid, CC(=O)O + OCC(O)OC(F)(F)F	hydrolysis of the C(=O)-O bond	-5.8	-12.0
CC(=O)OC(CO)c1ccco1 + methane, C -> CC(=O)OCc1ccco1 + ethanol, CCO	exchange of groups with methane	25.8	15.9
CC(=O)OC(CO)c1ccco1 + chlorine, ClCl -> O=C(CCl)OC(CO)c1ccco1 + hydrogen chloride, Cl	chlorination of a saturated carbon	-95.3	-91.2